**Conformers (computed, isolated molecules, atoms numbered as in the SMILES, hydrogens last, ±0.4 kJ/mol)**

CP(C)[C@](CO)(c1n[nH]c(C(N)=O)n1)[C@H](O)C#N

| conformer | shape | ΔE (kJ/mol) |
| --- | --- | --- |
| 1 | C1-P2-C4-C5 -167°; P2-C4-C5-O6 62°; C4-C5-O6-H27 -67°; P2-C4-C7-N8 -82°; N9-C10-C11-N12 -179°; hydrogen bond O16-H···O6 1.97 Å | 0.0 |
| 2 | C1-P2-C4-C5 145°; P2-C4-C5-O6 50°; C4-C5-O6-H27 166°; P2-C4-C7-N8 -111°; N9-C10-C11-N12 180°; hydrogen bond O16-H···N8 2.13 Å | 11.0 |
| 3 | C1-P2-C4-C5 -95°; P2-C4-C5-O6 -170°; C4-C5-O6-H27 -53°; P2-C4-C7-N8 -135°; N9-C10-C11-N12 180°; hydrogen bond O6-H···O16 2.00 Å; hydrogen bond O16-H···N8 2.04 Å | 11.9 |
| 4 | C1-P2-C4-C5 -48°; P2-C4-C5-O6 -44°; C4-C5-O6-H27 -61°; P2-C4-C7-N8 -86°; N9-C10-C11-N12 -179°; hydrogen bond O6-H···N14 2.11 Å | 16.3 |
| 5 | C1-P2-C4-C5 -59°; P2-C4-C5-O6 -178°; C4-C5-O6-H27 77°; P2-C4-C7-N8 -79°; N9-C10-C11-N12 180°; hydrogen bond O16-H···N8 2.08 Å | 19.8 |

CP(C)[C@](CO)(c1n[nH]c(C(N)=O)n1)[C@@H](O)C#N

| conformer | shape | ΔE (kJ/mol) |
| --- | --- | --- |
| 1 | C1-P2-C4-C5 174°; P2-C4-C5-O6 64°; C4-C5-O6-H27 -59°; P2-C4-C7-N8 -88°; N9-C10-C11-N12 -179°; hydrogen bond O16-H···N8 2.03 Å | 0.0 |
| 2 | C1-P2-C4-C5 161°; P2-C4-C5-O6 65°; C4-C5-O6-H27 -175°; P2-C4-C7-N8 80°; N9-C10-C11-N12 177°; hydrogen bond O16-H···N14 1.98 Å | 2.0 |
| 3 | C1-P2-C4-C5 47°; P2-C4-C5-O6 162°; C4-C5-O6-H27 -81°; P2-C4-C7-N8 -112°; N9-C10-C11-N12 -179° | 3.7 |
| 4 | C1-P2-C4-C5 154°; P2-C4-C5-O6 178°; C4-C5-O6-H27 -50°; P2-C4-C7-N8 73°; N9-C10-C11-N12 -179°; hydrogen bond O6-H···O16 2.06 Å; hydrogen bond O16-H···N14 2.05 Å | 8.3 |
| 5 | C1-P2-C4-C5 56°; P2-C4-C5-O6 -61°; C4-C5-O6-H27 -64°; P2-C4-C7-N8 110°; N9-C10-C11-N12 180°; hydrogen bond O6-H···N8 2.10 Å; hydrogen bond O16-H···N14 2.08 Å | 8.8 |